Enthalpies of homolysis, calculated (isolated molecules, 298.15 K, some bonds left out, ±2 kJ/mol)

O=C(CF)C1CC1:

| bond | radicals formed | enthalpy of homolysis (kJ/mol) |
| --- | --- | --- |
| C-C | O=[C]C1CC1 + [CH2]F | 350.2 |
| C-H | O=C([CH]F)C1CC1 + hydrogen atom ([H]) | 380.0 |
| C-C | O=[C]CF + [CH]1CC1 | 406.0 |
| C-F | [CH2]C(=O)C1CC1 + fluorine atom ([F]) | 435.5 |
| C-H | O=C(CF)[C]1CC1 + hydrogen atom ([H]) | 441.1 |
| C-H | O=C(CF)C1[CH]C1 + hydrogen atom ([H]) | 458.4 |

O=C(Oc1ccccc1)C1CC1:

| bond | radicals formed | enthalpy of homolysis (kJ/mol) |
| --- | --- | --- |
| C-O | O=[C]C1CC1 + phenoxy radical ([O]c1ccccc1) | 320.6 |
| C-O | [O]C(=O)C1CC1 + phenyl radical ([c]1ccccc1) | 420.5 |
| C-H | O=C(Oc1ccccc1)[C]1CC1 + hydrogen atom ([H]) | 454.8 |
| C-H | O=C(Oc1ccccc1)C1[CH]C1 + hydrogen atom ([H]) | 458.9 |
| C-H | O=C(Oc1c[c]ccc1)C1CC1 + hydrogen atom ([H]) | 472.4 |
| C-H | O=C(Oc1cc[c]cc1)C1CC1 + hydrogen atom ([H]) | 474.2 |
| C-H | O=C(Oc1[c]cccc1)C1CC1 + hydrogen atom ([H]) | 475.7 |

O=C([SiH3])C1CC1:

| bond | radicals formed | enthalpy of homolysis (kJ/mol) |
| --- | --- | --- |
| C-Si | O=[C]C1CC1 + [SiH3] | 297.0 |
| C-C | O=[C][SiH3] + [CH]1CC1 | 362.9 |
| Si-H | O=C([SiH2])C1CC1 + hydrogen atom ([H]) | 371.6 |
| C-H | O=C([SiH3])C1[CH]C1 + hydrogen atom ([H]) | 458.1 |
| C-H | O=C([SiH3])[C]1CC1 + hydrogen atom ([H]) | 458.7 |

O=C(c1ccc(C(F)(F)F)cc1)C1CC1:

| bond | radicals formed | enthalpy of homolysis (kJ/mol) |
| --- | --- | --- |
| C-C | O=[C]c1ccc(C(F)(F)F)cc1 + [CH]1CC1 | 402.5 |
| C-C | O=[C]C1CC1 + FC(F)(F)c1cc[c]cc1 | 408.8 |
| C-H | O=C([C]1CC1)c1ccc(C(F)(F)F)cc1 + hydrogen atom ([H]) | 437.2 |
| C-H | O=C(c1ccc(C(F)(F)F)cc1)C1[CH]C1 + hydrogen atom ([H]) | 458.9 |
| C-C | O=C(c1cc[c]cc1)C1CC1 + F[C](F)F | 460.2 |
| C-H | O=C(c1[c]cc(C(F)(F)F)cc1)C1CC1 + hydrogen atom ([H]) | 467.5 |
| C-H | O=C(c1c[c]c(C(F)(F)F)cc1)C1CC1 + hydrogen atom ([H]) | 478.3 |
| C-F | O=C(c1ccc([C](F)F)cc1)C1CC1 + fluorine atom ([F]) | 490.6 |

O=C(c1ccc(Cl)cc1)C1CC1:

| bond | radicals formed | enthalpy of homolysis (kJ/mol) |
| --- | --- | --- |
| C-C | O=[C]c1ccc(Cl)cc1 + [CH]1CC1 | 400.5 |
| C-Cl | O=C(c1cc[c]cc1)C1CC1 + chlorine atom ([Cl]) | 405.8 |
| C-C | O=[C]C1CC1 + Clc1cc[c]cc1 | 412.7 |
| C-H | O=C([C]1CC1)c1ccc(Cl)cc1 + hydrogen atom ([H]) | 437.7 |
| C-H | O=C(c1ccc(Cl)cc1)C1[CH]C1 + hydrogen atom ([H]) | 457.0 |
| C-H | O=C(c1[c]cc(Cl)cc1)C1CC1 + hydrogen atom ([H]) | 465.6 |
| C-H | O=C(c1c[c]c(Cl)cc1)C1CC1 + hydrogen atom ([H]) | 478.8 |

O=C(c1ccc(F)cc1)C1CC1:

| bond | radicals formed | enthalpy of homolysis (kJ/mol) |
| --- | --- | --- |
| C-C | O=[C]c1ccc(F)cc1 + [CH]1CC1 | 399.6 |
| C-C | O=[C]C1CC1 + Fc1cc[c]cc1 | 414.5 |
| C-H | O=C([C]1CC1)c1ccc(F)cc1 + hydrogen atom ([H]) | 438.0 |
| C-H | O=C(c1ccc(F)cc1)C1[CH]C1 + hydrogen atom ([H]) | 457.0 |
| C-H | O=C(c1[c]cc(F)cc1)C1CC1 + hydrogen atom ([H]) | 466.0 |
| C-H | O=C(c1c[c]c(F)cc1)C1CC1 + hydrogen atom ([H]) | 481.8 |
| C-F | O=C(c1cc[c]cc1)C1CC1 + fluorine atom ([F]) | 530.7 |